# Tautomers, computed (gas phase, 298.15 K, from a machine-learned potential, ±3 kJ/mol)

tautomer A: tautomer B, ΔH (A to B) (kJ/mol), ΔG (A to B) (kJ/mol), B at equilibrium (%)
C#Cc1cccc(N)c1C(=NO)B(O)O: C#Cc1cccc(N)c1C(N=O)B(O)O, 80, 80, <1
C#Cc1cccc(N)c1C(=NO)B(O)O: C#CC1=CCCC(=N)C1=C(N=O)B(O)O, 206, 204, <1
C#Cc1cccc(N)c1C(=NO)B(O)O: C#CC1=CCC=C(N)C1=C(N=O)B(O)O, 203, 201, <1